Geometry and vibrations, computed (gas phase, Å, at the energy minimum)

**CSc1cccc(NC(=O)CBr)c1, C9H10BrNOS**

23
C9H10BrNOS
C 0.6177 0.6900 2.1351
H 1.2882 0.4222 4.1356
H -2.8851 -0.5173 0.7988
C 2.4570 -0.0322 -2.5618
C -1.5058 -0.9960 -2.2632
C 0.6277 1.0962 3.6012
C -0.1989 -0.5875 -1.9829
H 1.0111 2.1080 3.6687
H 2.3296 0.9930 -2.2225
H -1.7645 -1.3315 -3.2580
O 1.6851 0.7443 1.5508
H -1.3494 0.3127 2.2356
C -2.4629 -0.9667 -1.2611
H 3.2051 -0.0577 -3.3503
N -0.5625 0.2996 1.6061
C -0.8324 -0.1298 0.2920
C -2.1362 -0.5367 0.0180
H -3.4742 -1.2813 -1.4760
C 0.1438 -0.1508 -0.7042
H 1.1407 0.1686 -0.4609
S 0.9507 -0.6626 -3.3093
H 2.7846 -0.6619 -1.7381
Br -1.0694 1.0775 4.5463

Harmonic vibrations (cm^-1): 19, 47, 56, 76, 80, 113, 171, 225, 245, 263, 326, 339, 378, 438, 443, 473, 543, 589, 640, 660, 697, 715, 722, 752, 786, 884, 895, 905, 934, 974, 978, 983, 995, 1013, 1114, 1130, 1181, 1188, 1247, 1252, 1280, 1311, 1348, 1364, 1451, 1466, 1477, 1492, 1510, 1585, 1637, 1648, 1738, 3048, 3119, 3140, 3150, 3177, 3187, 3187, 3205, 3272, 3584
Zero-point energy: 460 kJ/mol
Entropy at 298.15 K (vibrations below 60 cm^-1 counted as 60): 496.2 J/(mol K)
Rotational constants (GHz): 1.207, 0.205, 0.175

**CSc1cccc(NC(=O)CC#N)c1, C10H10N2OS**

24
C10H10N2OS
N -0.6898 -1.3573 -0.1732
C -1.0866 -0.1619 1.8536
H -1.3066 -2.0387 0.2399
S 1.6130 3.2759 0.6254
H -1.7338 -0.9713 2.1649
N -2.2672 -4.3214 -0.4399
C -0.2016 -1.6454 -1.4038
H 0.8696 0.7506 -0.7565
C 0.3895 0.8213 0.2023
C -0.4474 -0.2142 0.6175
C -0.0575 1.9749 2.2845
O 0.5491 -0.9504 -2.0579
C 2.1717 2.8560 -1.0288
H 0.0952 2.8291 2.9296
C -1.5577 -3.7645 -1.1634
C -0.8848 0.9357 2.6796
H 2.7588 1.9408 -1.0297
C 0.5807 1.9174 1.0424
H 2.8024 3.6846 -1.3409
H -1.1361 -2.7625 -2.9531
H 1.3339 2.7655 -1.7157
H -1.3797 0.9790 3.6392
H 0.2414 -3.5601 -2.2146
C -0.6565 -2.9830 -2.0013

Harmonic vibrations (cm^-1): 23, 48, 62, 78, 85, 117, 171, 222, 245, 263, 304, 336, 345, 370, 437, 442, 506, 544, 547, 588, 644, 675, 697, 724, 754, 787, 886, 905, 928, 948, 950, 974, 985, 988, 995, 1013, 1114, 1130, 1190, 1232, 1242, 1283, 1307, 1315, 1349, 1364, 1452, 1466, 1477, 1491, 1511, 1585, 1637, 1651, 1757, 2297, 3048, 3085, 3134, 3141, 3150, 3177, 3188, 3206, 3274, 3595
Zero-point energy: 481 kJ/mol
Entropy at 298.15 K (vibrations below 60 cm^-1 counted as 60): 495.5 J/(mol K)
Rotational constants (GHz): 1.188, 0.325, 0.256

**CSc1cccc(NC(=O)CC(C)=O)c1, C11H13NO2S**

28
C11H13NO2S
H -2.4713 0.6804 -1.4037
C 0.0131 2.5807 -2.7201
N -0.7569 -0.1883 0.3277
H -2.0517 2.3129 -3.2113
C 1.0507 2.2093 -1.8612
C -1.4872 1.1108 -1.5345
H -1.6936 -0.5725 0.3215
H 1.6050 0.9884 -0.1631
H 0.1964 3.2931 -3.5126
H 3.6976 1.1208 -1.0152
H -1.0153 -1.0866 3.0538
S 2.6160 2.9554 -2.1499
C 0.8250 1.2908 -0.8375
C -1.2470 2.0282 -2.5483
O 1.2476 -0.4523 1.4067
H 0.1952 -2.2912 2.6653
C -1.7333 -2.5603 1.7364
O -2.5823 -2.1472 0.9713
H -1.7154 -3.9489 3.3575
C 0.0668 -0.7163 1.2653
H -0.8825 -4.4978 1.9160
C 3.6522 2.2003 -0.8926
H 3.3072 2.4488 0.1082
C -1.7653 -3.9633 2.2685
H -2.6652 -4.4707 1.9373
H 4.6440 2.6195 -1.0435
C -0.4491 0.7427 -0.6798
C -0.6006 -1.6867 2.2379

Harmonic vibrations (cm^-1): 15, 33, 49, 64, 73, 92, 140, 159, 172, 234, 246, 263, 290, 333, 360, 386, 438, 444, 467, 530, 564, 591, 613, 686, 696, 741, 752, 758, 789, 837, 886, 900, 907, 938, 965, 973, 983, 995, 1006, 1014, 1050, 1113, 1129, 1187, 1191, 1212, 1256, 1288, 1311, 1349, 1353, 1363, 1402, 1450, 1465, 1471, 1476, 1484, 1492, 1512, 1594, 1638, 1652, 1743, 1765, 3040, 3044, 3048, 3115, 3132, 3140, 3149, 3169, 3177, 3186, 3203, 3273, 3508
Zero-point energy: 583 kJ/mol
Entropy at 298.15 K (vibrations below 60 cm^-1 counted as 60): 528.3 J/(mol K)
Rotational constants (GHz): 1.116, 0.253, 0.210

**CSc1cccc(NC(=O)CCO)c1, C10H13NO2S**

27
C10H13NO2S
H 0.0006 -1.2291 -2.0437
H -0.4416 -3.3946 -1.1655
C 1.2240 2.4582 0.1342
H 1.0049 0.4478 -3.1602
S 1.3675 3.4498 1.5771
C 1.7466 2.9936 -1.0462
H 0.6229 3.0236 3.7484
O -2.8957 -3.0275 1.1059
H -2.1422 -4.6181 0.1257
C -1.2325 -2.8407 -0.6538
H -2.0251 -2.6467 -1.3797
H 2.0691 2.6747 -3.1365
C 0.6268 1.1987 0.1345
O -0.8255 -1.1290 0.9800
H -2.5479 -2.2125 1.4831
C -1.7898 -3.6587 0.4986
H 0.2211 0.7638 1.0290
H -0.4599 2.2391 2.5867
H -0.9988 -3.8478 1.2290
C -0.6828 -1.5112 -0.1717
C 0.5509 0.4795 -1.0587
N -0.0352 -0.7985 -1.1358
C 1.0703 1.0102 -2.2378
H 2.2091 3.9708 -1.0381
H 1.1164 1.5033 2.9831
C 1.6665 2.2640 -2.2215
C 0.5803 2.4373 2.8338

Harmonic vibrations (cm^-1): 19, 40, 50, 66, 78, 158, 170, 196, 241, 260, 268, 273, 347, 373, 427, 441, 444, 534, 566, 573, 593, 627, 696, 700, 704, 752, 783, 880, 888, 903, 912, 935, 974, 982, 993, 997, 1012, 1076, 1107, 1113, 1130, 1184, 1194, 1227, 1265, 1276, 1303, 1348, 1363, 1390, 1403, 1439, 1453, 1466, 1477, 1491, 1508, 1512, 1570, 1637, 1645, 1737, 3030, 3037, 3048, 3088, 3109, 3141, 3150, 3173, 3187, 3204, 3278, 3626, 3784
Zero-point energy: 574 kJ/mol
Entropy at 298.15 K (vibrations below 60 cm^-1 counted as 60): 504.2 J/(mol K)
Rotational constants (GHz): 1.030, 0.310, 0.242